**Computed geometry and vibrations (isolated molecules, Å, at the energy minimum)**

COC(=O)N(O)[C@]1(CCO)CCc2c(cccc2NO)C1, C14H20N2O5

41
C14H20N2O5
H -3.90 2.58 0.09
O -2.41 3.29 1.35
H -1.76 -0.89 -0.41
H 2.07 1.17 0.47
C 2.14 -2.84 1.53
C -0.11 -2.61 0.70
H 0.86 -4.49 1.05
H -0.13 -1.73 -4.06
H 0.96 2.16 -2.46
O 0.80 2.17 -1.49
H -1.75 -2.21 -3.50
C -1.09 -1.38 -3.71
C 0.00 -1.22 0.75
H -2.54 1.31 -1.30
C -1.17 -0.37 0.34
C 1.35 0.87 1.23
O 0.35 0.80 -3.56
H 2.98 -3.45 1.82
H 4.82 -1.69 2.97
H 3.67 -0.04 1.46
C -1.99 1.87 -0.53
C 2.25 -1.46 1.57
C -0.77 1.03 -0.13
H -1.03 -3.06 0.34
O 4.54 -1.69 2.05
C 0.95 -3.41 1.09
C -2.97 2.24 0.56
H -3.06 3.56 2.00
O -0.95 -0.69 -2.46
H -1.53 -0.72 -4.46
H 1.77 1.16 2.20
N 3.42 -0.82 2.06
C 0.05 1.64 1.00
H -1.64 2.79 -1.00
C 1.18 -0.63 1.19
H -3.21 1.38 1.19
H -0.57 1.60 1.90
H 0.26 2.68 0.81
N 0.13 0.94 -1.31
C -0.15 0.38 -2.53
H -1.82 -0.22 1.21

Harmonic vibrations (cm^-1): 20, 26, 45, 55, 74, 106, 118, 126, 152, 168, 172, 189, 204, 210, 240, 245, 271, 282, 320, 330, 340, 368, 383, 412, 426, 467, 474, 481, 497, 503, 506, 543, 576, 613, 630, 641, 696, 732, 775, 782, 784, 798, 839, 859, 879, 900, 927, 939, 955, 982, 1001, 1013, 1018, 1052, 1065, 1078, 1096, 1110, 1132, 1152, 1160, 1165, 1182, 1187, 1202, 1209, 1229, 1245, 1261, 1262, 1290, 1293, 1311, 1341, 1350, 1360, 1378, 1390, 1392, 1398, 1406, 1458, 1468, 1477, 1479, 1484, 1492, 1496, 1502, 1505, 1511, 1524, 1528, 1531, 1640, 1655, 1732, 3010, 3012, 3029, 3040, 3051, 3055, 3069, 3079, 3093, 3137, 3139, 3156, 3170, 3180, 3193, 3231, 3510, 3587, 3829, 3855
Zero-point energy: 895.4 kJ/mol
Entropy at 298.15 K (vibrations below 60 cm^-1 counted as 60): 616.1 J/(mol K)
Rotational constants (GHz): 0.403, 0.228, 0.194

NC(=O)c1cccc2cc(CNc3nc4cnncc4[nH]3)ccc12, C17H14N6O

38
C17H14N6O
H -3.29 -2.91 -4.29
H -1.37 1.24 0.83
N 4.75 3.66 1.93
N 1.72 0.95 1.68
C -2.09 -0.62 -3.57
C -0.65 -2.08 0.83
H -0.56 1.27 3.94
C -1.36 -1.39 -1.38
N -0.23 0.91 3.06
H -2.35 -4.32 -4.60
C -1.25 0.22 0.47
C -2.24 0.69 -3.08
N 1.52 2.48 3.32
C -1.53 -0.06 -0.89
C 2.69 2.69 2.62
H 1.41 0.26 1.02
H 3.69 4.40 3.52
H -1.38 -0.76 3.38
C -1.96 0.96 -1.76
H -0.30 -2.85 1.50
C 2.83 1.76 1.59
H -2.07 1.97 -1.37
N 4.87 2.76 0.95
H -2.28 -0.82 -4.61
H 4.12 1.13 -0.05
C -1.47 -3.01 -3.34
C 3.95 1.82 0.77
C -0.52 -0.49 2.78
C 3.70 3.64 2.75
H -2.56 1.48 -3.74
N -2.41 -3.38 -4.25
O -0.53 -3.73 -3.05
C -0.91 -2.39 -0.48
C -0.82 -0.76 1.32
C -1.66 -1.64 -2.75
H -0.76 -3.39 -0.84
C 0.98 1.45 2.72
H 0.31 -1.13 3.10

Harmonic vibrations (cm^-1): 12, 22, 36, 60, 80, 97, 124, 156, 164, 199, 209, 234, 265, 280, 331, 338, 352, 370, 396, 430, 433, 455, 478, 485, 496, 510, 534, 539, 571, 586, 620, 631, 644, 654, 667, 707, 716, 746, 752, 767, 768, 793, 823, 845, 849, 869, 902, 914, 938, 942, 946, 958, 991, 995, 998, 1015, 1015, 1031, 1086, 1101, 1113, 1166, 1183, 1187, 1211, 1222, 1240, 1247, 1264, 1285, 1287, 1293, 1334, 1347, 1370, 1383, 1405, 1411, 1417, 1427, 1466, 1487, 1503, 1507, 1519, 1549, 1599, 1621, 1622, 1627, 1641, 1674, 1676, 1751, 3004, 3085, 3171, 3178, 3181, 3189, 3190, 3200, 3208, 3232, 3599, 3628, 3634, 3737
Zero-point energy: 772.8 kJ/mol
Entropy at 298.15 K (vibrations below 60 cm^-1 counted as 60): 588.2 J/(mol K)
Rotational constants (GHz): 0.484, 0.113, 0.106

C=C[C@H]1CC[C@H](SC)[C@H](CO)C1, C10H18OS

30
C10H18OS
C 1.52 -2.22 -1.73
O 0.80 1.78 2.52
H 1.85 0.19 1.86
C 0.34 -1.19 0.26
C 1.07 -0.96 -1.05
H -3.09 2.85 2.35
S -1.57 2.51 0.58
C 1.12 0.90 1.46
H 0.70 0.05 -2.94
C 1.31 -3.47 -1.30
C -0.98 0.90 -0.04
H 0.57 1.82 -1.23
H -1.99 1.52 2.75
H 1.61 1.45 0.65
H 0.79 -3.68 -0.38
C 0.17 -0.16 -2.00
C -0.29 1.15 -1.37
H 2.05 -2.08 -2.66
H -0.97 1.68 -2.04
H 0.96 -1.76 0.95
H -0.70 -0.77 -2.26
H 1.67 -4.32 -1.86
H 0.24 2.46 2.15
H -1.88 0.31 -0.23
C -2.60 1.96 1.96
H -3.35 1.26 1.61
H 1.96 -0.36 -0.86
H -0.68 -0.14 1.82
H -0.55 -1.80 0.07
C -0.09 0.12 0.94

Harmonic vibrations (cm^-1): 63, 82, 104, 117, 133, 172, 184, 217, 218, 261, 295, 320, 337, 364, 407, 474, 513, 532, 551, 634, 658, 738, 769, 821, 853, 890, 924, 935, 941, 976, 982, 986, 1010, 1026, 1036, 1064, 1069, 1085, 1103, 1129, 1163, 1194, 1222, 1240, 1260, 1275, 1304, 1312, 1327, 1340, 1348, 1359, 1365, 1378, 1393, 1415, 1417, 1444, 1459, 1477, 1488, 1497, 1498, 1501, 1517, 1691, 2993, 3011, 3018, 3020, 3023, 3039, 3043, 3047, 3070, 3074, 3084, 3089, 3133, 3134, 3147, 3155, 3240, 3740
Zero-point energy: 699.3 kJ/mol
Entropy at 298.15 K (vibrations below 60 cm^-1 counted as 60): 472.8 J/(mol K)
Rotational constants (GHz): 1.477, 0.471, 0.419

C=C[C@H]1CC[C@H](SC)[C@@H](CO)C1, C10H18OS

30
C10H18OS
H -2.94 -2.56 3.38
C 1.02 0.99 1.00
H -0.78 -1.09 -2.76
C -0.63 -1.14 -0.12
H 1.14 -0.90 2.00
H 0.25 0.30 -3.14
H 0.10 2.54 -2.31
S 2.18 1.61 -1.47
H -1.62 0.15 1.27
H 0.06 -1.99 -0.11
H 0.23 0.31 2.89
C 1.25 0.46 -0.41
H 1.97 1.35 1.41
C -1.42 -1.75 2.16
H 2.00 -0.92 -2.68
H 1.94 -0.39 -0.35
C -2.60 -1.73 2.77
H 1.46 3.67 -2.35
H -0.77 -2.62 2.28
H 0.63 3.36 -0.82
C 0.96 2.91 -1.76
H -1.57 -1.51 -0.55
O 1.20 -1.45 -2.60
C -0.88 -0.65 1.30
C -0.05 -0.05 -1.03
C 0.12 -0.55 -2.46
C 0.42 -0.09 1.89
H -3.27 -0.89 2.67
H 0.35 1.85 0.95
H -0.77 0.78 -1.05

Harmonic vibrations (cm^-1): 60, 73, 84, 86, 127, 165, 182, 218, 229, 252, 275, 303, 356, 371, 406, 410, 459, 496, 514, 649, 684, 722, 766, 816, 872, 891, 908, 934, 949, 972, 977, 986, 1002, 1010, 1021, 1070, 1096, 1105, 1119, 1133, 1160, 1177, 1242, 1248, 1254, 1283, 1299, 1309, 1324, 1328, 1351, 1358, 1371, 1377, 1381, 1394, 1408, 1420, 1465, 1479, 1488, 1490, 1495, 1502, 1503, 1693, 2999, 3005, 3017, 3024, 3025, 3037, 3039, 3048, 3072, 3079, 3090, 3090, 3129, 3134, 3142, 3146, 3233, 3813
Zero-point energy: 697.8 kJ/mol
Entropy at 298.15 K (vibrations below 60 cm^-1 counted as 60): 482.0 J/(mol K)
Rotational constants (GHz): 1.326, 0.482, 0.404